Calculated effects of one substituent (isolated molecules, 298.15 K, ±2 kJ/mol)

**Bond dissociation enthalpy**

| substituent | molecule | product | bond dissociation enthalpy (kJ/mol) |
| --- | --- | --- | --- |
| H | Cc1ccc(CCF)cc1 | [CH2]c1ccc(C)cc1 + [CH2]F | 334.0 |
| methoxy | COC(F)Cc1ccc(C)cc1 | CO[CH]F + [CH2]c1ccc(C)cc1 | 337.5 |
| allyl | C=CCC(F)Cc1ccc(C)cc1 | C=CC[CH]F + [CH2]c1ccc(C)cc1 | 336.0 |
| propargyl | C#CCC(F)Cc1ccc(C)cc1 | C#CC[CH]F + [CH2]c1ccc(C)cc1 | 340.4 |
| aminomethyl | Cc1ccc(CC(F)CN)cc1 | [CH2]c1ccc(C)cc1 + NC[CH]F | 334.8 |

| substituent | molecule | product | bond dissociation enthalpy (kJ/mol) |
| --- | --- | --- | --- |
| methylsulfonyl | C=Cc1cc(S(C)(=O)=O)[nH]n1 | C=Cc1[c]c(S(C)(=O)=O)[nH]n1 + [H] | 507.8 |
| bromo | C=Cc1cc(Br)[nH]n1 | C=Cc1[c]c(Br)[nH]n1 + [H] | 507.7 |
| aminomethyl | C=Cc1cc(CN)[nH]n1 | C=Cc1[c]c(CN)[nH]n1 + [H] | 502.7 |
| H | C=Cc1cc[nH]n1 | C=Cc1[c]c[nH]n1 + [H] | 503.9 |
| chloro | C=Cc1cc(Cl)[nH]n1 | C=Cc1[c]c(Cl)[nH]n1 + [H] | 508.1 |

**Deprotonation enthalpy**

| substituent | molecule | product | deprotonation enthalpy (kJ/mol) |
| --- | --- | --- | --- |
| formyl | O=CCC(=O)NCCc1ccccc1 | O=C[CH-]C(=O)NCCc1ccccc1 | 1401.6 |
| methoxycarbonyl | COC(=O)CC(=O)NCCc1ccccc1 | COC(=O)[CH-]C(=O)NCCc1ccccc1 | 1432.9 |
| carboxy | O=C(O)CC(=O)NCCc1ccccc1 | O=C(O)[CH-]C(=O)NCCc1ccccc1 | 1416.2 |
| acetyl | CC(=O)CC(=O)NCCc1ccccc1 | CC(=O)[CH-]C(=O)NCCc1ccccc1 | 1416.8 |
| dimethylphosphino | CP(C)CC(=O)NCCc1ccccc1 | CP(C)[CH-]C(=O)NCCc1ccccc1 | 1511.6 |